# Bond strengths (computed, gas phase, 298.15 K, ±1.9 kJ/mol)

## CC(C)(C)CC=CCN

bond: radicals formed; bond dissociation enthalpy (kJ/mol)
C-H: CC(C)(C)CC=[C]CN + [H]; 453
C-H: CC(C)(C)C[C]=CCN + [H]; 451
C-H: [CH2]C(C)(C)CC=CCN + [H]; 427
C-C: [CH2]C(C)(C)C + [CH]=CCN; 425
N-H: CC(C)(C)CC=CC[NH] + [H]; 420
C-C: [CH]=CCC(C)(C)C + [CH2]N; 392
C-H: CC(C)(C)[CH]C=CCN + [H]; 370
C-C: [CH3] + C[C](C)CC=CCN; 366
C-H: CC(C)(C)CC=C[CH]N + [H]; 325
C-C: C[C](C)C + [CH2]C=CCN; 302
C-N: [CH2]C=CCC(C)(C)C + [NH2]; 296

## C1=C(C2CO2)C1

C-H: [C]1=C(C2CO2)C1 + [H]; 458
C-C: [C]1=CC1 + [CH]1CO1; 447
C-H: [CH]1OC1C1=CC1 + [H]; 433
C-H: [CH]1C=C1C1CO1 + [H]; 417
C-H: C1=C([C]2CO2)C1 + [H]; 387

## COCCC(=S)OCO

O-H: COCCC(=S)OC[O] + [H]; 434
C-O: [CH2]OC(=S)CCOC + [OH]; 421
C-H: COCCC(=S)O[CH]O + [H]; 412
C-H: [CH2]OCCC(=S)OCO + [H]; 405
C-H: CO[CH]CC(=S)OCO + [H]; 398
C-O: COCC[C]=S + [O]CO; 397
C-C: [CH2]COC + OCO[C]=S; 381
C-H: COC[CH]C(=S)OCO + [H]; 370
C-O: C[O] + [CH2]CC(=S)OCO; 362
C-O: [CH3] + [O]CCC(=S)OCO; 354
C-C: [CH2]OC + [CH2]C(=S)OCO; 318
C-O: COCCC([O])=S + [CH2]O; 286

## NC(=O)Oc1ncno1

C-H: NC(=O)Oc1n[c]no1 + [H]; 498
N-H: [NH]C(=O)Oc1ncno1 + [H]; 486
C-O: NC([O])=O + [c]1ncno1; 445
C-N: [NH2] + O=[C]Oc1ncno1; 443
C-O: N[C]=O + [O]c1ncno1; 303

## NC1CCCNC1

N-H: [NH]C1CCCNC1 + [H]; 420
C-H: NC1C[CH]CNC1 + [H]; 418
C-H: NC1[CH]CCNC1 + [H]; 418
N-H: NC1CCC[N]C1 + [H]; 397
C-H: N[C]1CCCNC1 + [H]; 385
C-H: NC1CC[CH]NC1 + [H]; 384
C-H: NC1[CH]NCCC1 + [H]; 384
C-N: [NH2] + [CH]1CCCNC1; 366

## C#CC(N)(C#N)CO

C-H: [C]#CC(N)(C#N)CO + [H]; 561
O-H: C#CC(N)(C#N)C[O] + [H]; 448
N-H: C#CC([NH])(C#N)CO + [H]; 437
C-C: [C]#C + N#C[C](N)CO; 434
C-O: C#CC([CH2])(N)C#N + [OH]; 412
C-C: C#C[C](N)CO + [C]#N; 405
C-H: C#CC(N)(C#N)[CH]O + [H]; 401
C-N: C#C[C](C#N)CO + [NH2]; 296
C-C: C#C[C](N)C#N + [CH2]O; 267

## Cc1cocc1Br

C-H: Cc1co[c]c1Br + [H]; 507
C-H: Cc1[c]occ1Br + [H]; 502
C-C: [CH3] + Brc1[c]coc1; 473
C-H: [CH2]c1cocc1Br + [H]; 381
C-Br: Cc1[c]coc1 + [Br]; 365

## C=CC1CC1S

C-H: [CH]=CC1CC1S + [H]; 466
C-C: [CH]=C + SC1[CH]C1; 459
C-H: C=CC1[CH]C1S + [H]; 456
C-H: C=[C]C1CC1S + [H]; 448
C-H: C=CC1C[C]1S + [H]; 417
C-H: C=C[C]1CC1S + [H]; 399
S-H: C=CC1CC1[S] + [H]; 348
C-S: C=CC1[CH]C1 + [SH]; 346